Distorted molecules: computed positions (Å), displacements from the relaxed shape (Å), forces (kcal/mol/Å, ±0.2) and work on the way back, half of force times distance (kcal/mol); atoms in the order of the SMILES, hydrogens last

C=C[C@@H]1N[C@H]1C(=O)OC:

atom	x (Å)	y (Å)	z (Å)	dx (Å)	dy (Å)	dz (Å)	Fx (kcal/mol/Å)	Fy (kcal/mol/Å)	Fz (kcal/mol/Å)	work (kcal/mol)
C1	2.854	-0.435	1.839	0.012	-0.065	-0.073	55.9	43.9	-38.9	-0.3
C2	2.405	-0.502	0.514	0.060	0.093	-0.182	-555.3	-9.9	655.8	76.8
C3	0.804	-0.818	0.530	-0.114	0.034	0.089	316.5	61.0	-454.8	37.2
N4	0.698	-1.839	-0.671	0.100	-0.146	0.040	71.0	134.4	-0.5	6.3
C5	0.212	-0.294	-0.728	-0.043	-0.019	0.042	110.5	-9.6	-27.2	2.9
C6	-1.108	0.043	-0.662	0.070	-0.029	-0.048	-135.0	-32.5	41.2	5.2
O7	-1.949	-0.679	-0.161	0.049	-0.023	-0.055	-5.4	-15.2	1.6	0.0
O8	-1.460	1.244	-1.037	-0.010	-0.043	0.062	101.0	13.3	-42.9	2.1
C9	-2.701	1.661	-1.019	0.120	-0.025	-0.055	-167.7	64.5	-4.2	10.8
H10	4.029	-0.175	1.869	0.134	0.009	-0.192	-62.2	-19.3	12.0	5.4
H11	2.273	-0.281	2.816	0.068	0.089	0.030	17.4	-14.4	-43.6	0.7
H12	2.945	-0.506	-0.026	-0.044	0.102	0.149	476.7	-7.4	-527.3	50.1
H13	0.428	-0.928	1.274	0.149	0.019	-0.037	-189.6	-55.1	357.4	21.3
H14	-0.091	-2.187	-0.360	0.168	0.015	0.149	-130.0	-75.0	24.4	9.7
H15	0.709	0.484	-1.403	-0.121	0.152	0.051	6.5	-40.0	25.7	2.8
H16	-2.763	2.778	-1.371	0.115	0.102	0.027	11.2	-50.5	6.4	1.8
H17	-3.147	1.735	0.005	-0.042	0.028	-0.080	12.8	-9.9	-12.0	-0.1
H18	-3.599	1.080	-1.633	-0.133	0.088	-0.139	65.5	21.7	27.1	5.3

Sum of the work: 238.0 kcal/mol. Energy above the relaxed shape: 202.3 kcal/mol

CN(/C=C\c1ccncc1)C[C@@H]1CO1:

atom	x (Å)	y (Å)	z (Å)	dx (Å)	dy (Å)	dz (Å)	Fx (kcal/mol/Å)	Fy (kcal/mol/Å)	Fz (kcal/mol/Å)	work (kcal/mol)
C1	-2.218	1.156	-1.696	0.009	-0.022	-0.019	-7.7	51.2	54.5	1.1
N2	-1.197	0.779	-0.681	0.057	0.038	0.004	-32.0	-14.6	-12.5	1.2
C3	-1.757	-0.106	0.235	0.006	0.027	-0.032	51.0	-9.7	70.9	1.1
C4	-1.161	-0.558	1.450	0.001	0.087	0.086	-92.9	-18.1	-86.8	4.6
C5	0.097	-0.322	1.941	-0.035	-0.006	-0.012	106.1	7.4	67.1	2.3
C6	0.769	-1.259	2.771	-0.019	-0.016	0.002	28.5	5.3	-7.0	0.3
C7	2.102	-0.894	3.357	0.108	0.009	-0.008	-119.2	19.2	-61.1	6.1
N8	2.609	0.289	3.263	0.021	0.003	0.037	12.9	27.6	-23.1	0.3
C9	1.962	1.190	2.408	0.015	0.011	-0.058	57.6	-20.3	69.3	1.7
C10	0.810	0.946	1.842	0.065	0.011	0.024	-78.3	-49.7	-38.4	3.3
C11	0.113	0.417	-1.282	0.058	-0.023	-0.030	-76.0	31.6	-23.4	2.2
C12	0.051	-0.723	-2.212	0.024	-0.032	0.029	24.7	64.0	-38.5	1.3
C13	1.047	-0.687	-3.270	0.024	0.090	0.036	-56.9	-188.6	-26.1	9.6
O14	-0.276	-0.364	-3.591	0.035	-0.015	0.000	-9.0	14.3	5.2	0.3
H15	-1.797	2.000	-2.219	-0.003	0.020	0.051	-0.5	3.0	-12.3	0.3
H16	-3.150	1.571	-1.151	-0.041	0.010	0.018	34.4	-19.4	-18.5	1.0
H17	-2.493	0.389	-2.358	0.032	0.013	0.002	-6.4	-25.8	-20.6	0.3
H18	-2.763	-0.419	0.068	0.031	0.007	-0.026	-12.9	-2.7	-4.6	0.1
H19	-1.712	-1.386	1.926	0.033	-0.008	0.021	3.3	13.9	-4.9	0.1
H20	0.375	-2.306	2.919	0.014	-0.083	-0.014	9.2	30.7	-1.4	1.2
H21	2.452	-1.607	3.976	-0.060	0.015	-0.011	43.0	-46.3	46.5	1.9
H22	2.391	2.159	2.432	-0.031	0.012	0.059	9.4	15.4	-7.9	0.3
H23	0.289	1.642	1.249	0.012	-0.071	0.019	-5.4	27.7	-12.3	1.1
H24	0.713	0.191	-0.500	-0.035	-0.001	-0.048	51.9	-11.6	51.9	2.1
H25	0.394	1.333	-1.793	-0.036	-0.001	-0.038	13.9	-3.9	-3.6	0.2
H26	-0.444	-1.572	-1.947	-0.012	0.039	-0.054	-18.8	-54.8	22.0	1.5
H27	1.329	-1.821	-3.689	0.038	-0.078	0.022	-7.7	72.9	22.5	2.7
H28	1.742	-0.008	-3.377	-0.033	-0.007	0.007	77.8	81.2	-7.0	1.6

Sum of the work: 49.8 kcal/mol. Energy above the relaxed shape: 50.9 kcal/mol

O=[N+]([O-])C[N+](=O)[O-]:

atom	x (Å)	y (Å)	z (Å)	dx (Å)	dy (Å)	dz (Å)	Fx (kcal/mol/Å)	Fy (kcal/mol/Å)	Fz (kcal/mol/Å)	work (kcal/mol)
O1	-0.058	1.705	-1.157	0.000	0.000	0.000	5.9	-12.2	2.6	0.0
N2	-0.582	0.642	-0.878	0.000	0.000	0.000	-36.4	6.1	9.8	0.0
O3	-1.761	0.352	-0.995	0.000	0.000	0.000	-25.0	10.5	-14.8	0.0
C4	0.110	-0.454	-0.248	-0.202	-0.035	0.071	207.9	92.9	-48.5	24.3
N5	0.301	-0.261	1.168	0.000	0.000	0.000	-30.9	1.3	21.3	0.0
O6	-0.555	-0.881	1.774	0.000	0.000	0.000	-6.4	-9.7	29.3	0.0
O7	1.140	0.483	1.643	0.000	0.000	0.000	-0.4	-5.5	-12.5	0.0
H8	1.317	-0.238	-0.673	0.000	0.000	0.000	-75.3	-19.7	23.8	0.0
H9	-0.112	-1.383	-0.563	0.000	0.000	0.000	-39.5	-63.7	-11.0	0.0

Sum of the work: 24.3 kcal/mol. Energy above the relaxed shape: 27.9 kcal/mol

COCC(=O)[C@@H](O)[SiH3]:

atom	x (Å)	y (Å)	z (Å)	dx (Å)	dy (Å)	dz (Å)	Fx (kcal/mol/Å)	Fy (kcal/mol/Å)	Fz (kcal/mol/Å)	work (kcal/mol)
C1	-0.855	-2.055	1.616	0.008	-0.024	0.053	5.7	-19.3	-89.7	2.1
O2	-0.029	-1.022	1.026	-0.007	0.025	0.028	7.5	-23.9	-25.0	0.7
C3	0.165	-1.236	-0.400	0.020	0.007	-0.019	-13.9	-41.2	42.2	0.7
C4	0.948	-0.156	-0.950	0.039	-0.073	0.026	-1.1	70.0	-24.1	2.9
O5	1.429	-0.172	-2.062	-0.019	0.014	-0.002	11.2	-19.6	-9.9	0.2
C6	0.932	1.159	-0.242	-0.010	-0.053	-0.008	20.3	27.5	33.1	1.0
O7	1.788	2.162	-0.911	-0.034	0.038	-0.049	-52.4	20.2	113.0	1.5
Si8	-0.763	2.073	-0.182	0.008	0.026	0.020	-6.0	-37.2	-3.8	0.5
H9	-0.838	-1.797	2.627	0.096	0.025	0.001	-8.3	-5.8	35.3	0.5
H10	-0.477	-3.128	1.323	-0.030	-0.096	-0.094	-8.3	44.7	22.9	3.1
H11	-1.849	-1.969	1.094	0.012	0.025	-0.023	12.2	-3.1	24.0	0.2
H12	0.736	-2.177	-0.612	0.044	-0.013	-0.010	-19.2	9.6	5.2	0.5
H13	-0.823	-1.214	-0.900	0.002	0.084	-0.008	9.0	-7.3	0.9	0.3
H14	1.294	0.947	0.811	0.038	-0.068	0.017	-6.7	12.6	-23.9	0.8
H15	2.039	1.735	-1.649	-0.050	0.043	0.038	35.9	-51.9	-100.5	3.9
H16	-0.666	3.289	0.592	-0.015	0.009	0.000	3.3	9.2	5.2	0.0
H17	-1.829	1.159	0.421	-0.028	-0.010	0.034	11.9	12.6	-6.7	0.3
H18	-1.097	2.318	-1.598	0.031	-0.044	-0.001	-1.1	2.8	1.7	0.1

Sum of the work: 19.3 kcal/mol. Energy above the relaxed shape: 19.0 kcal/mol

N#CCCOC(=N)Cc1ccc(Cl)cc1:

atom	x (Å)	y (Å)	z (Å)	dx (Å)	dy (Å)	dz (Å)	Fx (kcal/mol/Å)	Fy (kcal/mol/Å)	Fz (kcal/mol/Å)	work (kcal/mol)
N1	-1.035	-0.769	-4.711	0.000	0.000	0.000	0.1	-0.6	0.8	0.0
C2	-1.108	-1.505	-3.822	0.000	0.000	0.000	0.0	0.6	-1.1	0.0
C3	-1.186	-2.426	-2.689	0.000	0.000	0.000	-0.2	1.3	0.6	0.0
C4	0.178	-2.664	-2.055	0.000	0.000	0.000	-5.2	-2.3	4.0	0.0
O5	0.806	-1.443	-1.677	0.000	0.000	0.000	33.7	-3.9	-44.9	0.0
C6	0.434	-0.796	-0.626	0.093	0.052	-0.069	-151.2	-84.8	109.8	13.0
N7	-0.593	-1.362	0.127	0.000	0.000	0.000	77.6	39.7	-61.1	0.0
C8	1.097	0.437	-0.326	0.000	0.000	0.000	31.6	34.0	-7.3	0.0
C9	0.662	1.179	0.904	0.000	0.000	0.000	-3.7	-3.7	0.6	0.0
C10	1.253	0.917	2.138	0.000	0.000	0.000	0.8	-0.3	-0.1	0.0
C11	0.842	1.583	3.287	0.000	0.000	0.000	0.2	-0.1	-1.2	0.0
C12	-0.175	2.523	3.192	0.000	0.000	0.000	0.2	-0.2	0.4	0.0
Cl13	-0.686	3.367	4.614	0.000	0.000	0.000	-0.1	-0.1	-0.2	0.0
C14	-0.784	2.800	1.976	0.000	0.000	0.000	-0.2	0.6	0.0	0.0
C15	-0.361	2.124	0.839	0.000	0.000	0.000	0.6	-0.4	-1.4	0.0
H16	-1.590	-3.377	-3.037	0.000	0.000	0.000	0.9	0.0	0.4	0.0
H17	-1.867	-2.019	-1.945	0.000	0.000	0.000	0.6	0.1	0.7	0.0
H18	0.860	-3.117	-2.768	0.000	0.000	0.000	0.7	1.6	0.1	0.0
H19	0.059	-3.305	-1.184	0.000	0.000	0.000	0.3	1.6	0.7	0.0
H20	-0.792	-0.778	0.933	0.000	0.000	0.000	4.6	4.6	-1.4	0.0
H21	0.970	1.051	-1.218	0.000	0.000	0.000	4.1	6.4	-0.2	0.0
H22	2.158	0.187	-0.274	0.000	0.000	0.000	4.7	6.0	0.2	0.0
H23	2.047	0.184	2.205	0.000	0.000	0.000	-0.4	0.2	0.1	0.0
H24	1.305	1.383	4.241	0.000	0.000	0.000	0.1	-0.1	0.3	0.0
H25	-1.571	3.538	1.923	0.000	0.000	0.000	0.0	-0.2	0.0	0.0
H26	-0.831	2.339	-0.112	0.000	0.000	0.000	0.0	-0.1	0.2	0.0

Sum of the work: 13.0 kcal/mol. Energy above the relaxed shape: 14.0 kcal/mol